# Computed geometry and vibrations (gas phase, Å, at the energy minimum)

## CN(C)[C@H]1CC[C@@H](CN)C[C@H]1Cc1ccccc1, C16H26N2

Frequencies (harmonic, cm-1): 27, 54, 59, 63, 88, 106, 151, 157, 193, 214, 234, 250, 255, 272, 287, 311, 328, 349, 386, 413, 421, 431, 438, 460, 500, 523, 568, 602, 629, 660, 712, 762, 783, 802, 821, 848, 859, 867, 875, 911, 931, 941, 958, 981, 987, 1002, 1018, 1023, 1042, 1050, 1071, 1075, 1081, 1101, 1108, 1118, 1123, 1133, 1148, 1168, 1171, 1192, 1196, 1199, 1206, 1231, 1237, 1252, 1275, 1297, 1304, 1318, 1329, 1338, 1343, 1353, 1361, 1378, 1391, 1393, 1396, 1404, 1432, 1436, 1443, 1473, 1479, 1482, 1488, 1490, 1493, 1503, 1509, 1512, 1516, 1527, 1532, 1631, 1652, 1662, 2943, 2951, 2958, 2986, 3008, 3017, 3018, 3029, 3031, 3042, 3058, 3061, 3064, 3065, 3070, 3082, 3093, 3114, 3144, 3162, 3176, 3186, 3194, 3204, 3510, 3592
Zero-point energy: 1048.6 kJ/mol
Entropy at 298.15 K (vibrations below 60 cm^-1 counted as 60): 564.2 J/(mol K)
Rotational constants (GHz): 0.697, 0.249, 0.207

44
C16H26N2
H -4.3999 -1.3723 0.8305
H 3.4363 4.7823 1.3186
H -3.8855 -2.1857 -1.9248
H -0.9452 -2.5190 -1.5422
H 4.2507 2.4887 1.7738
C -0.0615 0.6910 1.6301
H -0.9071 0.9769 2.2614
C -1.7735 -0.6645 0.3528
H -3.1445 -2.9232 -0.5089
C 1.2113 -2.4022 -0.0226
C 0.9230 1.8282 1.5770
N -4.6320 -1.4135 -0.1528
C -0.0843 -0.5941 -2.0553
C -1.2694 -1.5507 -1.9284
C 2.2915 1.6158 1.7384
H -1.4695 -1.5878 0.8565
H 1.9898 -2.8961 0.5593
H 2.8149 -1.1670 -1.8181
H -0.4245 0.2934 -2.5968
H -0.5838 3.3121 1.2109
H -1.0194 1.2260 -0.1976
C 0.4773 3.1283 1.3290
H 0.7006 -1.0423 -2.6688
H 0.2652 -2.5534 0.4891
H 1.0072 5.1863 1.0442
H -2.5396 -0.2036 0.9818
H 0.4102 -0.1818 2.0817
H 3.1138 0.2187 -0.7455
C -0.6037 0.3134 0.2490
C -2.3584 -0.9975 -1.0162
H 1.1618 -2.9022 -1.0011
C 0.5144 -0.1151 -0.7205
C 2.7371 3.9611 1.3908
C -3.5196 -1.9747 -0.9186
C 3.1927 2.6727 1.6470
H -2.7456 -0.0692 -1.4513
H -5.4443 -2.0104 -0.2281
H 1.0676 0.8020 -0.9363
H 3.5660 -1.4120 -0.2368
H 2.6462 0.6104 1.9211
C 2.8156 -0.8285 -0.7708
N 1.5305 -0.9897 -0.1149
C 1.3731 4.1870 1.2351
H -1.6852 -1.7375 -2.9218

## C#Cc1ccc2ccc(C3CC3)nc2c1, C14H11N

Frequencies (harmonic, cm-1): 48, 78, 102, 106, 161, 206, 220, 311, 367, 379, 396, 425, 466, 482, 493, 554, 622, 633, 641, 658, 668, 696, 748, 788, 796, 801, 810, 837, 856, 914, 918, 923, 968, 976, 980, 991, 1057, 1090, 1106, 1128, 1144, 1160, 1185, 1192, 1214, 1222, 1236, 1275, 1316, 1373, 1411, 1426, 1449, 1459, 1488, 1503, 1548, 1595, 1650, 1666, 2165, 3148, 3150, 3178, 3179, 3183, 3200, 3209, 3211, 3242, 3254, 3463
Zero-point energy: 541.2 kJ/mol
Entropy at 298.15 K (vibrations below 60 cm^-1 counted as 60): 455.1 J/(mol K)
Rotational constants (GHz): 1.282, 0.361, 0.288

26
C14H11N
C -1.1875 -1.6630 1.2232
C 0.7904 -2.0128 -1.9012
C -0.9171 1.5275 3.2766
C 2.4310 1.0038 -3.3200
H 0.0318 1.8022 2.8419
H -0.9900 1.5913 4.3513
H 0.6815 -3.0673 -2.1184
H 3.6467 2.2985 -4.7314
C 0.1602 -1.4807 -0.7512
H -2.2000 -0.2822 3.2422
H -1.7851 -2.2295 1.9233
H 1.1540 1.7637 -1.0891
N -0.2823 0.4817 0.6272
C -0.9980 -0.2705 1.4356
H 2.0074 -1.6088 -3.6070
C 3.0794 1.6895 -4.0727
C 1.5246 -1.2077 -2.7280
H -3.0549 2.0422 2.9734
C 1.0587 0.7138 -1.3241
C -2.1374 1.7937 2.4628
C 0.2963 -0.1025 -0.4588
H -1.9903 2.2426 1.4926
C 1.6632 0.1770 -2.4405
H -0.7397 -3.3191 -0.0508
C -0.6126 -2.2611 0.1381
C -1.6301 0.3780 2.6050